Computed conformers (isolated molecules, atoms numbered as in the SMILES, hydrogens last, ±0.004 eV)

COC(=O)/C=C/N(C)Cc1ccc(Cl)cc1:

conformer: shape | ΔE (eV)
1: C1-O2-C3-O4 0°; O2-C3-C5-C6 -180°; C5-C6-N7-C8 -5°; C6-N7-C9-C10 95°; N7-C9-C10-C11 139° | 0.000
2: C1-O2-C3-O4 0°; O2-C3-C5-C6 -180°; C5-C6-N7-C8 5°; C6-N7-C9-C10 -95°; N7-C9-C10-C11 -127° | 0.001
3: C1-O2-C3-O4 0°; O2-C3-C5-C6 -180°; C5-C6-N7-C8 6°; C6-N7-C9-C10 133°; N7-C9-C10-C11 -49° | 0.016
4: C1-O2-C3-O4 0°; O2-C3-C5-C6 180°; C5-C6-N7-C8 169°; C6-N7-C9-C10 96°; N7-C9-C10-C11 -42° | 0.037
5: C1-O2-C3-O4 0°; O2-C3-C5-C6 179°; C5-C6-N7-C8 175°; C6-N7-C9-C10 -78°; N7-C9-C10-C11 165° | 0.060

COC(=O)CN(C)/C=C/C(C)C:

1: C1-O2-C3-O4 0°; O2-C3-C5-N6 175°; C3-C5-N6-C7 69°; C5-N6-C8-C9 152°; C8-C9-C10-C11 121° | 0.000
2: C1-O2-C3-O4 -3°; O2-C3-C5-N6 -33°; C3-C5-N6-C7 84°; C5-N6-C8-C9 -7°; C8-C9-C10-C11 -119° | 0.010
3: C1-O2-C3-O4 0°; O2-C3-C5-N6 -152°; C3-C5-N6-C7 -77°; C5-N6-C8-C9 9°; C8-C9-C10-C11 125° | 0.016
4: C1-O2-C3-O4 3°; O2-C3-C5-N6 34°; C3-C5-N6-C7 -84°; C5-N6-C8-C9 8°; C8-C9-C10-C11 1° | 0.030

COC(=O)CN(C)/C=C\C(C)C:

1: C1-O2-C3-O4 0°; O2-C3-C5-N6 -170°; C3-C5-N6-C7 -74°; C5-N6-C8-C9 8°; C8-C9-C10-C11 -141° | 0.000
2: C1-O2-C3-O4 0°; O2-C3-C5-N6 -179°; C3-C5-N6-C7 -72°; C5-N6-C8-C9 -149°; C8-C9-C10-C11 -103° | 0.018
3: C1-O2-C3-O4 1°; O2-C3-C5-N6 -174°; C3-C5-N6-C7 67°; C5-N6-C8-C9 -160°; C8-C9-C10-C11 -112° | 0.025
4: C1-O2-C3-O4 0°; O2-C3-C5-N6 -171°; C3-C5-N6-C7 -81°; C5-N6-C8-C9 -60°; C8-C9-C10-C11 -123° | 0.045
5: C1-O2-C3-O4 1°; O2-C3-C5-N6 3°; C3-C5-N6-C7 -76°; C5-N6-C8-C9 -146°; C8-C9-C10-C11 -109° | 0.049

COC(=O)CN(C)/C=C/C(F)F:

1: C1-O2-C3-O4 0°; O2-C3-C5-N6 158°; C3-C5-N6-C7 80°; C5-N6-C8-C9 -9°; C8-C9-C10-F11 -124° | 0.000
2: C1-O2-C3-O4 1°; O2-C3-C5-N6 -179°; C3-C5-N6-C7 70°; C5-N6-C8-C9 157°; C8-C9-C10-F11 -120° | 0.004
3: C1-O2-C3-O4 1°; O2-C3-C5-N6 -175°; C3-C5-N6-C7 69°; C5-N6-C8-C9 156°; C8-C9-C10-F11 -1° | 0.032
4: C1-O2-C3-O4 1°; O2-C3-C5-N6 -163°; C3-C5-N6-C7 -79°; C5-N6-C8-C9 7°; C8-C9-C10-F11 1° | 0.041
5: C1-O2-C3-O4 -2°; O2-C3-C5-N6 -96°; C3-C5-N6-C7 -70°; C5-N6-C8-C9 -153°; C8-C9-C10-F11 -124° | 0.046

COC(=O)CN(C)/C=C/C1CC1:

1: C1-O2-C3-O4 1°; O2-C3-C5-N6 -157°; C3-C5-N6-C7 -77°; C5-N6-C8-C9 9°; C8-C9-C10-C11 -101° | 0.000
2: C1-O2-C3-O4 -3°; O2-C3-C5-N6 -33°; C3-C5-N6-C7 84°; C5-N6-C8-C9 -7°; C8-C9-C10-C11 -33° | 0.010
3: C1-O2-C3-O4 1°; O2-C3-C5-N6 16°; C3-C5-N6-C7 -76°; C5-N6-C8-C9 -152°; C8-C9-C10-C11 -147° | 0.012
4: C1-O2-C3-O4 -3°; O2-C3-C5-N6 -88°; C3-C5-N6-C7 -66°; C5-N6-C8-C9 -146°; C8-C9-C10-C11 -103° | 0.015
5: C1-O2-C3-O4 2°; O2-C3-C5-N6 55°; C3-C5-N6-C7 -81°; C5-N6-C8-C9 -148°; C8-C9-C10-C11 -147° | 0.020

COC(=O)CN(C)/C=C\C1CC1:

1: C1-O2-C3-O4 -2°; O2-C3-C5-N6 -175°; C3-C5-N6-C7 -73°; C5-N6-C8-C9 21°; C8-C9-C10-C11 -157° | 0.000
2: C1-O2-C3-O4 0°; O2-C3-C5-N6 -171°; C3-C5-N6-C7 -76°; C5-N6-C8-C9 38°; C8-C9-C10-C11 -99° | 0.009
3: C1-O2-C3-O4 0°; O2-C3-C5-N6 172°; C3-C5-N6-C7 74°; C5-N6-C8-C9 -15°; C8-C9-C10-C11 -154° | 0.018
4: C1-O2-C3-O4 0°; O2-C3-C5-N6 -177°; C3-C5-N6-C7 73°; C5-N6-C8-C9 147°; C8-C9-C10-C11 -59° | 0.037
5: C1-O2-C3-O4 -2°; O2-C3-C5-N6 -20°; C3-C5-N6-C7 82°; C5-N6-C8-C9 -19°; C8-C9-C10-C11 -153° | 0.053